Reaction enthalpies from bond strengths, calculated (isolated molecules, 298.15 K, bond dissociation enthalpies in kJ/mol, machine-learned potential, ±3 kJ/mol)

CN=C(COc1ccccc1)c1ccccc1 + C -> CN=C(C)c1ccccc1 + COc1ccccc1: ΔH 16 kJ/mol
  broken: C-C in CN=C(COc1ccccc1)c1ccccc1 348, C-H in C 438
  formed: C-C in CN=C(C)c1ccccc1 362, C-H in COc1ccccc1 408